Geometry (computed, gas phase, Å, at the energy minimum)

**O=C(O[C@@H]1CCCS[C@@]23C[C@@H]2CCC[C@H]13)n1cnnn1, C13H18N4O2S**

38
O=C(O[C@@H]1CCCS[C@@]23C[C@@H]2CCC[C@H]13)n1cnnn1 C13H18N4O2S
H -3.39 1.56 0.41
C -2.47 -0.21 1.18
H 2.46 -2.40 -0.26
C -2.93 1.23 1.34
H 0.27 0.59 2.36
C 1.99 -2.28 0.72
H -1.55 2.08 2.76
C 1.37 0.26 0.61
N 0.58 -0.90 -3.24
H -3.70 1.28 2.10
C 1.39 0.84 -1.69
H 2.04 -0.82 2.30
C -1.00 -0.57 1.13
H -3.09 -0.95 1.66
C 2.21 -0.86 1.23
H 1.94 1.18 0.63
H -1.70 0.11 -0.87
C -1.80 2.19 1.70
C 0.03 0.53 1.29
C -1.84 -0.65 -0.11
H 0.50 -3.84 0.64
H 1.58 1.99 -4.24
H 0.12 -2.44 -0.36
N 0.43 -0.97 -4.51
N 0.81 0.20 -5.12
O 1.15 -0.08 -0.79
H 3.27 -0.62 1.07
C 0.54 -2.75 0.60
H 2.53 -2.94 1.41
H 0.22 2.66 1.09
N 1.08 0.34 -2.98
H -2.07 -1.63 -0.50
H -0.75 1.95 -0.17
H -2.12 3.22 1.55
O 1.81 1.95 -1.55
C -0.53 1.90 0.90
C 1.21 0.99 -4.16
S -0.59 -2.14 1.87

Rotational constants (GHz): 0.469, 0.246, 0.217

**C(/C=C\c1ccccc1)=C/C=C/[C@@H]1CO1, C14H14O**

29
C(/C=C\c1ccccc1)=C/C=C/[C@@H]1CO1 C14H14O
C 1.42 3.84 -0.88
C -0.61 -3.64 0.91
H 1.64 2.24 1.29
C 0.69 0.53 0.57
H 1.11 -0.02 1.41
C -0.19 -5.94 1.94
H -0.20 -6.38 0.95
C -0.76 2.82 -1.01
H 0.38 -6.47 2.69
H 1.74 5.55 -2.12
C -0.44 -1.51 -0.30
H -0.27 0.29 -1.35
H -0.55 5.49 -3.09
H 2.41 3.87 -0.45
C -0.05 -0.22 -0.42
H 0.21 -1.92 1.75
H 0.03 -4.01 2.95
C -1.14 3.77 -1.95
C 0.53 2.83 -0.47
C 0.98 1.85 0.52
H -1.09 -4.10 0.05
H -2.14 3.76 -2.35
H -1.47 2.08 -0.67
O -1.44 -5.43 2.39
C -0.25 -2.35 0.87
C -0.40 -4.49 2.08
C 1.04 4.78 -1.82
H -0.94 -1.97 -1.14
C -0.24 4.75 -2.36

Rotational constants (GHz): 2.689, 0.159, 0.154

**C(=C/C=C\[C@@H]1CO1)/C=C\c1ccccc1, C14H14O**

29
C(=C/C=C\[C@@H]1CO1)/C=C\c1ccccc1 C14H14O
H 5.16 -2.54 -2.02
C 4.10 -2.46 -1.79
H -0.64 -3.08 -1.19
H 3.89 -4.54 -1.28
H 0.92 -0.00 0.40
H 3.99 -0.37 -2.27
C -2.95 2.34 1.05
H -2.71 4.69 3.61
C 2.09 -1.14 -1.64
C -2.26 1.28 0.58
C 2.03 -3.48 -1.10
H -1.32 3.55 1.89
C -2.40 3.48 1.79
H -4.21 3.81 3.01
H -2.83 0.52 0.06
H 1.58 -0.20 -1.78
H -1.81 -1.32 -0.20
C -0.74 -1.19 -0.31
O -3.03 4.75 1.51
C -3.21 4.17 2.80
C -0.15 -0.00 0.27
H -0.26 1.87 1.17
C 3.45 -1.24 -1.93
C -0.83 1.08 0.71
H 1.48 -4.36 -0.78
C 3.39 -3.58 -1.38
C 1.37 -2.26 -1.20
H -4.02 2.39 0.89
C -0.07 -2.20 -0.90

Rotational constants (GHz): 2.107, 0.172, 0.163

**COC/C(C)=C/C(C)=O, C7H12O2**

21
COC/C(C)=C/C(C)=O C7H12O2
H 1.46 2.85 -1.62
H -0.25 1.33 -0.29
C -1.07 -1.12 0.27
O 2.96 0.58 -0.15
H 3.02 3.01 -0.77
H 1.48 3.28 0.08
H -1.23 -1.93 -0.45
H -3.49 -0.98 1.24
O -2.01 -0.10 0.08
H -3.55 -1.37 -0.49
C 1.99 2.69 -0.68
H 0.90 -2.66 0.51
C 0.34 -0.63 0.13
C 0.59 0.66 -0.15
C 1.37 -1.69 0.34
H 2.01 -1.45 1.19
H -1.18 -1.57 1.27
C -3.33 -0.58 0.24
H -4.00 0.26 0.08
C 1.94 1.23 -0.31
H 2.03 -1.77 -0.52

Rotational constants (GHz): 2.910, 0.834, 0.659

**CC(=O)[C@@H]1CCCN[C@@](/C(C)=N/c2conn2)([Si](C)(C)C)NC1, C15H27N5O2Si**

50
CC(=O)[C@@H]1CCCN[C@@](/C(C)=N/c2conn2)([Si](C)(C)C)NC1 C15H27N5O2Si
H 1.40 -2.65 3.45
H 1.04 -3.51 -0.66
H 3.58 -2.10 1.25
C 2.91 -1.33 0.86
H -3.01 2.35 0.19
H -1.48 -2.32 -0.95
C 0.81 -3.49 0.40
H 1.38 2.40 1.52
H -1.61 -1.41 1.13
C 0.01 -0.46 0.31
H -0.29 -2.24 3.15
C 0.24 -0.18 -4.21
C 1.08 -0.58 -3.22
O -1.44 1.48 -1.87
H -3.18 0.26 1.23
H -2.39 2.61 2.37
H 0.87 -0.96 3.49
H -1.16 4.29 -0.90
H -0.71 0.33 -4.20
N 0.56 0.89 0.41
H -1.88 -1.04 -2.09
H 0.03 3.47 -1.93
N 1.03 -0.39 -1.85
H -0.84 0.88 2.92
H -1.22 3.53 1.48
H 1.36 0.95 -0.21
H -0.72 -2.29 -2.55
H 1.49 0.85 2.34
O 0.80 -0.48 -5.39
C 0.74 -1.91 2.98
H -0.15 2.44 3.33
Si 1.14 -1.81 1.16
H 3.10 -1.22 -0.21
N 2.05 -1.09 -5.09
C -1.26 2.16 -0.87
C -2.04 1.86 0.40
H -0.22 -3.82 0.54
H 3.17 -0.39 1.35
C 0.03 -0.81 -1.18
C -1.08 -1.67 -1.72
H -2.78 0.07 -0.47
C -1.53 2.51 1.70
H 0.25 3.54 -0.16
C 0.83 1.47 1.71
N -1.28 -0.47 0.96
C -0.47 3.44 -0.97
C -0.43 1.79 2.50
C -2.38 0.38 0.50
H 1.46 -4.23 0.89
N 2.19 -1.12 -3.84

Rotational constants (GHz): 0.329, 0.219, 0.162